Enthalpies of isomers (computed, gas phase, 298.15 K)

C11H15NO4S (±0.7 kcal/mol)

isomer	ΔH relative to the lowest isomer listed (kcal/mol)
CS(=O)(=O)CNC(=O)OCCc1ccccc1	0.0
CC(=O)OCNS(=O)(=O)CCc1ccccc1	1.3
CS(=O)(=O)COC(=O)NCCc1ccccc1	2.9
C[C@@H](CS(C)(=O)=O)OC(=O)Cc1ccncc1	6.3
CCCNS(=O)(=O)c1cccc(OC(C)=O)c1	7.3
CC(=O)OCS(=O)(=O)NCCc1ccccc1	7.5
COC(=O)CNS(=O)(=O)CCc1ccccc1	7.8
COC(=O)CS(=O)(=O)NCCc1ccccc1	9.2
CS(=O)(=O)[C@@H](N)C(=O)OCCc1ccccc1	9.3
CS(=O)(=O)COC(=O)[C@@H](N)Cc1ccccc1	11.6
CN(C)COC(=O)c1cccc(S(C)(=O)=O)c1	16.4
CN(C)c1cccc(C(=O)OCS(C)(=O)=O)c1	20.2

C13H15N (±0.2 kcal/mol)

isomer	ΔH relative to the lowest isomer listed (kcal/mol)
Cc1ccc([C@H]2C=C[C@H](N)C=C2)cc1	0.0
Cc1ccc([C@H]2C=C[C@@H](N)C=C2)cc1	0.1

C10H22BrNSi (±0.2 kcal/mol)

isomer	ΔH relative to the lowest isomer listed (kcal/mol)
CC(C)[C@@]1([Si](C)(C)C)CC[C@@H](Br)N1	0.0
CC(C)[C@@]1([Si](C)(C)C)CC[C@H](Br)N1	1.8

C7H10O3S (±0.2 kcal/mol)

isomer	ΔH relative to the lowest isomer listed (kcal/mol)
C=C[C@@H](S/C=C\O)C(=O)OC	0.0
C=C[C@@H](S/C=C/O)C(=O)OC	3.6

C8H12O (±0.19 kcal/mol)

isomer	ΔH relative to the lowest isomer listed (kcal/mol)
C=CC/C(O)=C/C(=C)C	0.0
C=CC/C(O)=C\C(=C)C	2.6

C15H21NSi (±0.3 kcal/mol)

isomer	ΔH relative to the lowest isomer listed (kcal/mol)
C[Si](C)(C)[C@@H]1CC[C@H](c2ccc(C#N)cc2)C1	0.0
C[Si](C)(C)[C@@H]1CC[C@@H](c2ccc(C#N)cc2)C1	0.1

C10H17ClO2S (±0.2 kcal/mol)

isomer	ΔH relative to the lowest isomer listed (kcal/mol)
CCO[C@@H]1OCC[C@@H]2SCC[C@@H](Cl)[C@@H]12	0.0
CCO[C@@H]1OCC[C@@H]2SCC[C@@H](Cl)[C@H]12	3.7
CCO[C@@H]1OCC[C@H]2SCC[C@@H](Cl)[C@@H]12	4.7
CCO[C@@H]1OCC[C@@H]2SCC[C@H](Cl)[C@@H]12	5.0

C9H11N8O5P (±0.3 kcal/mol)

isomer	ΔH relative to the lowest isomer listed (kcal/mol)
C[P@@](CC(N)=O)c1cncn1/C(=N/O)Oc1nc([N+](=O)[O-])n[nH]1	0.0
C[P@@](CC(N)=O)c1cncn1/C(=N\O)Oc1nc([N+](=O)[O-])n[nH]1	2.2